Electron affinities of radicals (computed, isolated molecules, 298.15 K, from a machine-learned potential, ±1.9 kJ/mol)

radical: anion, electron affinity (kJ/mol)
[NH]CCC=CC1CC1: [NH-]CCC=CC1CC1, 78